Tautomers, calculated (gas phase, 298.15 K, from a machine-learned potential, ±2 kJ/mol):

{"tautomer_a": "COC(=O)CC(C)CC#N", "tautomer_b": "COC(O)=CC(C)CC#N", "delta_h_a_to_b_kj_per_mol": 108, "delta_g_a_to_b_kj_per_mol": 107}
{"tautomer_a": "C=Cc1cccc(C=CCC(N)=O)c1", "tautomer_b": "C=Cc1cccc(C=CCC(=N)O)c1", "delta_h_a_to_b_kj_per_mol": 47, "delta_g_a_to_b_kj_per_mol": 49}
{"tautomer_a": "C=Cc1cccc(C=CCC(N)=O)c1", "tautomer_b": "C=Cc1cccc(C=CC=C(N)O)c1", "delta_h_a_to_b_kj_per_mol": 74, "delta_g_a_to_b_kj_per_mol": 74}
{"tautomer_a": "O=[N+]([O-])c1cc(Cl)[nH]n1", "tautomer_b": "O=[N+]([O-])c1cc(Cl)n[nH]1", "delta_h_a_to_b_kj_per_mol": -4, "delta_g_a_to_b_kj_per_mol": -3}
{"tautomer_a": "O=[N+]([O-])c1cc(Cl)[nH]n1", "tautomer_b": "[O-][N+](O)=C1C=C(Cl)N=N1", "delta_h_a_to_b_kj_per_mol": 97, "delta_g_a_to_b_kj_per_mol": 99}
{"tautomer_a": "O=[N+]([O-])c1cc(Cl)[nH]n1", "tautomer_b": "O=[N+]([O-])C1C=C(Cl)N=N1", "delta_h_a_to_b_kj_per_mol": 122, "delta_g_a_to_b_kj_per_mol": 120}
{"tautomer_a": "CC(C)C(C#N)NC(=O)c1ccccc1", "tautomer_b": "CC(C)C(C#N)N=C(O)c1ccccc1", "delta_h_a_to_b_kj_per_mol": 56, "delta_g_a_to_b_kj_per_mol": 58}
{"tautomer_a": "CCC(=O)c1cccc(OC(C)=O)c1", "tautomer_b": "C=C(O)Oc1cccc(C(O)=CC)c1", "delta_h_a_to_b_kj_per_mol": 148, "delta_g_a_to_b_kj_per_mol": 148}
{"tautomer_a": "CCC(=O)c1cccc(OC(C)=O)c1", "tautomer_b": "C=C(O)Oc1cccc(C(=O)CC)c1", "delta_h_a_to_b_kj_per_mol": 103, "delta_g_a_to_b_kj_per_mol": 105}
{"tautomer_a": "CCC(=O)c1cccc(OC(C)=O)c1", "tautomer_b": "CC=C(O)c1cccc(OC(C)=O)c1", "delta_h_a_to_b_kj_per_mol": 46, "delta_g_a_to_b_kj_per_mol": 45}
{"tautomer_a": "C=CCOC(=O)C(O)C(C)(C)C", "tautomer_b": "C=CCOC(O)C(=O)C(C)(C)C", "delta_h_a_to_b_kj_per_mol": 59, "delta_g_a_to_b_kj_per_mol": 58}
{"tautomer_a": "C=CCOC(=O)C(O)C(C)(C)C", "tautomer_b": "C=CCOC(O)=C(O)C(C)(C)C", "delta_h_a_to_b_kj_per_mol": 123, "delta_g_a_to_b_kj_per_mol": 121}
{"tautomer_a": "CCc1nc2ccc(N(C)C)cc2[nH]1", "tautomer_b": "CCc1nc2cc(N(C)C)ccc2[nH]1", "delta_h_a_to_b_kj_per_mol": 1, "delta_g_a_to_b_kj_per_mol": 2}
{"tautomer_a": "CCc1nc2ccc(N(C)C)cc2[nH]1", "tautomer_b": "CC=C1Nc2ccc(N(C)C)cc2N1", "delta_h_a_to_b_kj_per_mol": 89, "delta_g_a_to_b_kj_per_mol": 86}
{"tautomer_a": "C=CCCCCC(C)=O", "tautomer_b": "C=CCCCCC(=C)O", "delta_h_a_to_b_kj_per_mol": 50, "delta_g_a_to_b_kj_per_mol": 55}
{"tautomer_a": "C=CCCCCC(C)=O", "tautomer_b": "C=CCCCC=C(C)O", "delta_h_a_to_b_kj_per_mol": 44, "delta_g_a_to_b_kj_per_mol": 47}